**Calculated tautomers (gas phase, 298.15 K, ±1.4 kJ/mol)**

tautomer A: tautomer B, ΔH (A to B) (kJ/mol), ΔG (A to B) (kJ/mol), B at equilibrium (%)
CSCC(=O)CCl: CSCC(O)=CCl, 30.5, 31.6, <1
CSCC(=O)CCl: CSC=C(O)CCl, 24.9, 25.5, <1